Calculated reaction enthalpies from bond strengths (isolated molecules, 298.15 K, bond dissociation enthalpies in kJ/mol, machine-learned potential, ±2 kJ/mol)

NCc1cnccc1C(=O)O + bromine (BrBr) -> NCBr + O=C(O)c1ccncc1Br: ΔH -7.6 kJ/mol
  broken: C-C in NCc1cnccc1C(=O)O 411.6, Br-Br in bromine (BrBr) 192.5
  formed: C-Br in NCBr 285.1, C-Br in O=C(O)c1ccncc1Br 326.6